## Calculated bond strengths (gas phase, 298.15 K, some bonds left out, machine-learned potential, ±1.8 kJ/mol)

### CN=NCCO

{"bond": "O-H", "radicals_formed": "CN=NCC[O] + [H]", "bond_dissociation_enthalpy_kj_per_mol": 449}
{"bond": "C-O", "radicals_formed": "[CH2]CN=NC + [OH]", "bond_dissociation_enthalpy_kj_per_mol": 401}
{"bond": "C-H", "radicals_formed": "CN=NC[CH]O + [H]", "bond_dissociation_enthalpy_kj_per_mol": 393}
{"bond": "C-H", "radicals_formed": "[CH2]N=NCCO + [H]", "bond_dissociation_enthalpy_kj_per_mol": 372}
{"bond": "C-H", "radicals_formed": "CN=N[CH]CO + [H]", "bond_dissociation_enthalpy_kj_per_mol": 360}
{"bond": "C-C", "radicals_formed": "[CH2]N=NC + [CH2]O", "bond_dissociation_enthalpy_kj_per_mol": 318}
{"bond": "C-N", "radicals_formed": "CN=[N] + [CH2]CO", "bond_dissociation_enthalpy_kj_per_mol": 232}
{"bond": "C-N", "radicals_formed": "[CH3] + [N]=NCCO", "bond_dissociation_enthalpy_kj_per_mol": 224}

### CN=NCCl

{"bond": "C-H", "radicals_formed": "[CH2]N=NCCl + [H]", "bond_dissociation_enthalpy_kj_per_mol": 365}
{"bond": "C-H", "radicals_formed": "CN=N[CH]Cl + [H]", "bond_dissociation_enthalpy_kj_per_mol": 351}
{"bond": "C-Cl", "radicals_formed": "[CH2]N=NC + [Cl]", "bond_dissociation_enthalpy_kj_per_mol": 294}
{"bond": "C-N", "radicals_formed": "[CH3] + [N]=NCCl", "bond_dissociation_enthalpy_kj_per_mol": 227}
{"bond": "C-N", "radicals_formed": "CN=[N] + [CH2]Cl", "bond_dissociation_enthalpy_kj_per_mol": 210}

### CN=NCF

{"bond": "C-F", "radicals_formed": "[CH2]N=NC + [F]", "bond_dissociation_enthalpy_kj_per_mol": 419}
{"bond": "C-H", "radicals_formed": "[CH2]N=NCF + [H]", "bond_dissociation_enthalpy_kj_per_mol": 369}
{"bond": "C-H", "radicals_formed": "CN=N[CH]F + [H]", "bond_dissociation_enthalpy_kj_per_mol": 349}
{"bond": "C-N", "radicals_formed": "CN=[N] + [CH2]F", "bond_dissociation_enthalpy_kj_per_mol": 232}
{"bond": "C-N", "radicals_formed": "[CH3] + [N]=NCF", "bond_dissociation_enthalpy_kj_per_mol": 230}

### CN=NCNC(C)=O

{"bond": "N-H", "radicals_formed": "CN=NC[N]C(C)=O + [H]", "bond_dissociation_enthalpy_kj_per_mol": 456}
{"bond": "C-H", "radicals_formed": "[CH2]C(=O)NCN=NC + [H]", "bond_dissociation_enthalpy_kj_per_mol": 420}
{"bond": "C-N", "radicals_formed": "CN=NC[NH] + C[C]=O", "bond_dissociation_enthalpy_kj_per_mol": 399}
{"bond": "C-H", "radicals_formed": "[CH2]N=NCNC(C)=O + [H]", "bond_dissociation_enthalpy_kj_per_mol": 374}
{"bond": "C-C", "radicals_formed": "CN=NCN[C]=O + [CH3]", "bond_dissociation_enthalpy_kj_per_mol": 370}
{"bond": "C-N", "radicals_formed": "[CH2]N=NC + CC([NH])=O", "bond_dissociation_enthalpy_kj_per_mol": 353}
{"bond": "C-H", "radicals_formed": "CN=N[CH]NC(C)=O + [H]", "bond_dissociation_enthalpy_kj_per_mol": 327}
{"bond": "C-N", "radicals_formed": "[CH3] + CC(=O)NCN=[N]", "bond_dissociation_enthalpy_kj_per_mol": 222}
{"bond": "C-N", "radicals_formed": "CN=[N] + [CH2]NC(C)=O", "bond_dissociation_enthalpy_kj_per_mol": 202}

### CN=NCOC

{"bond": "C-H", "radicals_formed": "[CH2]OCN=NC + [H]", "bond_dissociation_enthalpy_kj_per_mol": 407}
{"bond": "C-H", "radicals_formed": "[CH2]N=NCOC + [H]", "bond_dissociation_enthalpy_kj_per_mol": 368}
{"bond": "C-H", "radicals_formed": "CN=N[CH]OC + [H]", "bond_dissociation_enthalpy_kj_per_mol": 315}
{"bond": "C-O", "radicals_formed": "[CH2]N=NC + C[O]", "bond_dissociation_enthalpy_kj_per_mol": 311}
{"bond": "C-N", "radicals_formed": "[CH3] + COCN=[N]", "bond_dissociation_enthalpy_kj_per_mol": 221}
{"bond": "C-N", "radicals_formed": "CN=[N] + [CH2]OC", "bond_dissociation_enthalpy_kj_per_mol": 215}

### CN=NCOc1ccccc1

{"bond": "C-H", "radicals_formed": "CN=NCOc1cc[c]cc1 + [H]", "bond_dissociation_enthalpy_kj_per_mol": 476}
{"bond": "C-H", "radicals_formed": "CN=NCOc1[c]cccc1 + [H]", "bond_dissociation_enthalpy_kj_per_mol": 472}
{"bond": "C-H", "radicals_formed": "CN=NCOc1c[c]ccc1 + [H]", "bond_dissociation_enthalpy_kj_per_mol": 471}
{"bond": "C-H", "radicals_formed": "[CH2]N=NCOc1ccccc1 + [H]", "bond_dissociation_enthalpy_kj_per_mol": 369}
{"bond": "C-H", "radicals_formed": "CN=N[CH]Oc1ccccc1 + [H]", "bond_dissociation_enthalpy_kj_per_mol": 336}
{"bond": "C-O", "radicals_formed": "[CH2]N=NC + [O]c1ccccc1", "bond_dissociation_enthalpy_kj_per_mol": 229}
{"bond": "C-N", "radicals_formed": "[CH3] + [N]=NCOc1ccccc1", "bond_dissociation_enthalpy_kj_per_mol": 224}
{"bond": "C-N", "radicals_formed": "CN=[N] + [CH2]Oc1ccccc1", "bond_dissociation_enthalpy_kj_per_mol": 216}